# Isomers, computed (isolated molecules, 298.15 K, ±0.9 kJ/mol)

## C8H16OSi

isomer	relative enthalpy (kJ/mol)
CC(C)(C)CC(=O)/C=C\[SiH3]	0.0
CC(C)(C)CC(=O)/C=C/[SiH3]	4.1

## C10H15NO2

isomer	relative enthalpy (kJ/mol)
Cc1ccc([C@H](O)[C@@H](O)CN)cc1	1.4
Cc1ccc([C@H](O)[C@H](O)CN)cc1	0.0